# Conformers (calculated, gas phase, atoms numbered as in the SMILES, hydrogens last, ±0.4 kJ/mol)

## C#C[C@@]1(C(N)=O)CCCCCC[C@H]1Cl

conformer  shape                                energy above the lowest (kJ/mol)
1          C2-C3-C4-N5 13°; C3-C4-N5-H16 -17°   0.00
2          C2-C3-C4-N5 6°; C3-C4-N5-H16 -15°    0.69
3          C2-C3-C4-N5 63°; C3-C4-N5-H16 -169°  19.44
4          C2-C3-C4-N5 60°; C3-C4-N5-H16 -171°  20.59
5          C2-C3-C4-N5 -127°; C3-C4-N5-H16 32°  20.82

## C#C[C@@]1(C(N)=O)CSC[C@@H](C(=O)Nc2ncn[nH]2)[C@@H](F)[C@H]1NO

conformer  shape                                                                                                                                    energy above the lowest (kJ/mol)
1          C2-C3-C4-N5 49°; C3-C4-N5-H25 -19°; C9-C10-C11-O12 -98°; C10-C11-N13-C14 -179°; C11-N13-C14-N15 -180°; hydrogen bond N18-H···O12 2.11 Å  0.00
2          C2-C3-C4-N5 53°; C3-C4-N5-H25 -23°; C9-C10-C11-O12 -8°; C10-C11-N13-C14 176°; C11-N13-C14-N15 -178°; hydrogen bond N18-H···O12 2.11 Å    1.74
3          C2-C3-C4-N5 44°; C3-C4-N5-H25 -20°; C9-C10-C11-O12 39°; C10-C11-N13-C14 -177°; C11-N13-C14-N15 -179°; hydrogen bond N18-H···O12 2.11 Å   3.18
4          C2-C3-C4-N5 10°; C3-C4-N5-H25 176°; C9-C10-C11-O12 20°; C10-C11-N13-C14 -177°; C11-N13-C14-N15 178°; hydrogen bond N18-H···O12 2.12 Å    8.84
5          C2-C3-C4-N5 15°; C3-C4-N5-H25 177°; C9-C10-C11-O12 -26°; C10-C11-N13-C14 176°; C11-N13-C14-N15 179°; hydrogen bond N18-H···O12 2.09 Å    13.00

## C#C[C@@]1(C(N)=O)SCCNC[C@@]1(NO)C(C)(C)C

conformer  shape                                                                                                                                                                   energy above the lowest (kJ/mol)
1          C2-C3-C4-N5 -177°; C3-C4-N5-H20 177°; C11-C12-N13-O14 40°; C12-N13-O14-H30 -72°; C11-C12-C15-C16 162°; hydrogen bond O14-H···N10 1.99 Å                                 0.00
2          C2-C3-C4-N5 168°; C3-C4-N5-H20 10°; C11-C12-N13-O14 -67°; C12-N13-O14-H30 39°; C11-C12-C15-C16 163°; hydrogen bond N5-H···O14 1.85 Å; hydrogen bond O14-H···N10 1.87 Å  1.06
3          C2-C3-C4-N5 25°; C3-C4-N5-H20 -6°; C11-C12-N13-O14 -15°; C12-N13-O14-H30 -93°; C11-C12-C15-C16 77°; hydrogen bond N10-H···O6 2.09 Å; hydrogen bond O14-H···O6 1.91 Å    5.43
4          C2-C3-C4-N5 71°; C3-C4-N5-H20 -166°; C11-C12-N13-O14 -33°; C12-N13-O14-H30 -71°; C11-C12-C15-C16 -158°; hydrogen bond O14-H···O6 1.74 Å                                 7.59
5          C2-C3-C4-N5 46°; C3-C4-N5-H20 171°; C11-C12-N13-O14 -83°; C12-N13-O14-H30 64°; C11-C12-C15-C16 37°; hydrogen bond N13-H···O6 2.10 Å; hydrogen bond O14-H···N10 1.99 Å   16.36

## C#C[C@@]1([C@H](Nc2[nH]ccc2Br)C(=O)O)CNCCOC1

conformer  shape                                                                                                                           energy above the lowest (kJ/mol)
1          C2-C3-C4-N5 58°; C3-C4-N5-C6 162°; C4-N5-C6-N7 84°; C3-C4-C12-O13 107°; C4-C12-O14-H27 180°; hydrogen bond N7-H···O13 2.28 Å    0.00
2          C2-C3-C4-N5 -58°; C3-C4-N5-C6 150°; C4-N5-C6-N7 65°; C3-C4-C12-O13 -75°; C4-C12-O14-H27 -11°; hydrogen bond N16-H···O13 2.07 Å  10.59
3          C2-C3-C4-N5 58°; C3-C4-N5-C6 165°; C4-N5-C6-N7 95°; C3-C4-C12-O13 102°; C4-C12-O14-H27 -180°                                    14.09
4          C2-C3-C4-N5 -177°; C3-C4-N5-C6 -45°; C4-N5-C6-N7 -63°; C3-C4-C12-O13 79°; C4-C12-O14-H27 179°; hydrogen bond N7-H···O13 1.97 Å  16.49
5          C2-C3-C4-N5 47°; C3-C4-N5-C6 127°; C4-N5-C6-N7 54°; C3-C4-C12-O13 -156°; C4-C12-O14-H27 175°; hydrogen bond N7-H···O13 2.20 Å   17.18

## C#C[C@@]1([C@@H](O)/C=N\O)CCN[C@H](C(F)(F)F)N1

conformer  shape                                                                                                                                                                                        energy above the lowest (kJ/mol)
1          C2-C3-C4-O5 -65°; C3-C4-O5-H20 -176°; C3-C4-C6-N7 176°; C6-N7-O8-H22 -179°; N11-C12-C13-F14 68°; C2 on C3 axial; C4 on C3 equatorial; C13 on C12 equatorial; hydrogen bond O5-H···O8 2.13 Å  0.00
2          C2-C3-C4-O5 -63°; C3-C4-O5-H20 -161°; C3-C4-C6-N7 103°; C6-N7-O8-H22 177°; N11-C12-C13-F14 -173°; C2 on C3 axial; C4 on C3 equatorial; C13 on C12 equatorial                                 2.25
3          C2-C3-C4-O5 -175°; C3-C4-O5-H20 40°; C3-C4-C6-N7 103°; C6-N7-O8-H22 177°; N11-C12-C13-F14 66°; C2 on C3 axial; C4 on C3 equatorial; C13 on C12 equatorial; hydrogen bond O5-H···N17 2.17 Å   3.31
4          C2-C3-C4-O5 178°; C3-C4-O5-H20 71°; C3-C4-C6-N7 -91°; C6-N7-O8-H22 -177°; N11-C12-C13-F14 67°; C2 on C3 axial; C4 on C3 equatorial; C13 on C12 equatorial; hydrogen bond O5-H···O8 2.02 Å    4.10
5          C2-C3-C4-O5 63°; C3-C4-O5-H20 -180°; C3-C4-C6-N7 -179°; C6-N7-O8-H22 -179°; N11-C12-C13-F14 67°; C2 on C3 axial; C4 on C3 equatorial; C13 on C12 equatorial; hydrogen bond O5-H···O8 2.03 Å  4.88

## C#C[C@@]1([C@H](O)/C=N/O)CCN[C@@H](C(F)(F)F)N1

conformer  shape                                                                                                                                                                                          energy above the lowest (kJ/mol)
1          C2-C3-C4-O5 -176°; C3-C4-O5-H20 -133°; C3-C4-C6-N7 127°; C6-N7-O8-H22 -179°; N11-C12-C13-F14 173°; C2 on C3 equatorial; C4 on C3 axial; C13 on C12 equatorial; hydrogen bond O5-H···N7 2.01 Å  0.00
2          C2-C3-C4-O5 64°; C3-C4-O5-H20 180°; C3-C4-C6-N7 -112°; C6-N7-O8-H22 -179°; N11-C12-C13-F14 53°; C2 on C3 equatorial; C4 on C3 axial; C13 on C12 equatorial                                     1.86
3          C2-C3-C4-O5 63°; C3-C4-O5-H20 -105°; C3-C4-C6-N7 116°; C6-N7-O8-H22 -179°; N11-C12-C13-F14 54°; C2 on C3 equatorial; C4 on C3 axial; C13 on C12 equatorial; hydrogen bond O5-H···N7 2.09 Å     2.97
4          C2-C3-C4-O5 -175°; C3-C4-O5-H20 38°; C3-C4-C6-N7 -110°; C6-N7-O8-H22 179°; N11-C12-C13-F14 56°; C2 on C3 axial; C4 on C3 equatorial; C13 on C12 axial; hydrogen bond O5-H···N17 2.11 Å         5.90
5          C2-C3-C4-O5 62°; C3-C4-O5-H20 -105°; C3-C4-C6-N7 115°; C6-N7-O8-H22 -179°; N11-C12-C13-F14 -65°; C2 on C3 axial; C4 on C3 equatorial; C13 on C12 axial; hydrogen bond O5-H···N7 2.09 Å         8.63